Reaction enthalpies from bond strengths (calculated, isolated molecules, 298.15 K, bond dissociation enthalpies in kcal/mol, from a machine-learned potential, ±0.6 kcal/mol)

COC(=O)c1cnc(S(C)(=O)=O)nc1 + hydrogen chloride, Cl → CS(=O)(=O)c1ncc(C(=O)OCCl)cn1 + hydrogen, [H][H]: ΔH 18.5 kcal/mol
  broken: C-H in COC(=O)c1cnc(S(C)(=O)=O)nc1 100.0, Cl-H in hydrogen chloride, Cl 103.0
  formed: C-Cl in CS(=O)(=O)c1ncc(C(=O)OCCl)cn1 80.4, H-H in hydrogen, [H][H] 104.1

C#CCC=C=COc1ccccc1 + methane, C → propyne, C#CC + CC=C=COc1ccccc1: ΔH 0.7 kcal/mol
  broken: C-C in C#CCC=C=COc1ccccc1 110.7, C-H in methane, C 104.7
  formed: C-C in propyne, C#CC 126.2, C-H in CC=C=COc1ccccc1 88.5

CN=C(CC1CO1)C(F)F + hydrogen chloride, Cl → FC(F)Cl + CN=CCC1CO1: ΔH 9.4 kcal/mol
  broken: C-C in CN=C(CC1CO1)C(F)F 89.5, Cl-H in hydrogen chloride, Cl 103.0
  formed: C-Cl in FC(F)Cl 86.2, C-H in CN=CCC1CO1 96.9